Conformers, calculated (isolated molecules, atoms numbered as in the SMILES, hydrogens last, ±0.4 kJ/mol):

COc1ccc(-c2ccnc(C3CC3)n2)cc1:

conformer	shape	ΔE (kJ/mol)
1	C1-O2-C3-C4 178°; C5-C6-C7-C8 13°; N10-C11-C12-C13 -147°	0.00
2	C1-O2-C3-C4 1°; C5-C6-C7-C8 166°; N10-C11-C12-C13 -35°	0.13
3	C1-O2-C3-C4 179°; C5-C6-C7-C8 164°; N10-C11-C12-C13 146°	0.30
4	C1-O2-C3-C4 179°; C5-C6-C7-C8 -159°; N10-C11-C12-C13 34°	0.58

CC(=O)Nc1ccc(N=[N+]=[N-])cc1:

conformer	shape	ΔE (kJ/mol)
1	C1-C2-N4-C5 179°; C2-N4-C5-C6 178°; C7-C8-N9-N10 180°	0.00
2	C1-C2-N4-C5 2°; C2-N4-C5-C6 -53°; C7-C8-N9-N10 1°	11.26

COc1ccncc1S:

conformer	shape	ΔE (kJ/mol)
1	C1-O2-C3-C4 0°; C7-C8-S9-H16 176°	0.00
2	C1-O2-C3-C4 -80°; C7-C8-S9-H16 7°	16.93